Calculated forces (±9 meV/Å), one bond to hydrogen stretched or pressed. Atoms in the order of the SMILES, hydrogens last

molecule                                  bond     relaxed length (Å)  length (Å)  force on H, away from its neighbour (meV/Å)  energy above the relaxed shape (meV)
OC/C=C/c1cccc(Br)c1                       C4–H16   1.086               1.411       -4595                                        1008
CC(=O)O/C=C/C(C=O)C=O                     C1–H13   1.090               0.959       6371                                         363
CC(=O)CCCC=O                              C7–H18   1.105               1.325       -3442                                        472
Cc1ccc([C@@H](O)/C=C\C(=O)[C@@H]2CO2)cc1  C15–H29  1.079               1.295       -4270                                        563